Calculated geometry (isolated molecules, Å, at the energy minimum):

CC(=O)Oc1ccnc(N)n1, C6H7N3O2:

18
CC(=O)Oc1ccnc(N)n1 C6H7N3O2
C -2.4397 2.4324 0.8055
C -1.4763 1.6928 -0.0685
O -1.2287 1.9327 -1.2143
O -0.8935 0.6836 0.6491
C -0.0118 -0.1791 0.0380
C -0.2560 -0.7494 -1.2043
C 0.6928 -1.6701 -1.6157
N 1.7673 -1.9973 -0.8995
C 1.8836 -1.3664 0.2731
N 2.9905 -1.6377 1.0144
N 1.0305 -0.4658 0.7853
H -1.9397 2.7523 1.7163
H -3.2508 1.7648 1.0905
H -2.8317 3.2855 0.2646
H -1.1095 -0.4928 -1.8057
H 0.5848 -2.1754 -2.5665
H 2.9749 -1.3556 1.9761
H 3.5134 -2.4545 0.7617

Rotational constants (GHz): 2.848, 0.666, 0.568

CSc1cccc(COc2ccnc(CSC3CCNCC3)c2)c1, C19H24N2OS2:

48
CSc1cccc(COc2ccnc(CSC3CCNCC3)c2)c1 C19H24N2OS2
C 0.2801 3.1440 -0.7399
S 2.0095 2.7294 -0.4656
C 1.9164 1.4859 0.7723
C 3.0684 0.7327 1.0152
C 3.0429 -0.2861 1.9569
C 1.8753 -0.5728 2.6564
C 0.7296 0.1859 2.4308
C -0.5167 -0.1216 3.2267
O -1.5479 0.8383 3.0676
C -2.3110 0.7949 1.9498
C -3.2739 1.7951 1.8283
C -4.0679 1.8034 0.6965
N -3.9723 0.9143 -0.2978
C -3.0458 -0.0375 -0.1708
C -2.9319 -1.0021 -1.3116
S -1.7663 -0.4620 -2.5928
C -0.1503 -0.8207 -1.8499
C 0.0533 -2.2906 -1.5032
C 1.4811 -2.5204 -1.0281
N 2.4059 -2.1234 -2.0824
C 2.2990 -0.6962 -2.3666
C 0.8989 -0.3775 -2.8690
C -2.1943 -0.1449 0.9326
C 0.7566 1.2191 1.4994
H -0.3033 2.2597 -0.9925
H -0.1525 3.6523 0.1185
H 0.2783 3.8237 -1.5887
H 3.9729 0.9390 0.4583
H 3.9365 -0.8669 2.1391
H 1.8617 -1.3748 3.3835
H -0.2832 -0.1005 4.2893
H -0.8908 -1.1209 2.9899
H -3.3843 2.5359 2.6060
H -4.8255 2.5671 0.5763
H -2.6592 -1.9998 -0.9723
H -3.8921 -1.0561 -1.8196
H -0.0379 -0.2159 -0.9435
H -0.1354 -2.8949 -2.3928
H -0.6418 -2.6107 -0.7245
H 1.6344 -3.5773 -0.8098
H 1.6442 -1.9557 -0.0957
H 3.3529 -2.3444 -1.8063
H 3.0319 -0.4364 -3.1301
H 2.5038 -0.0811 -1.4806
H 0.8084 0.6933 -3.0591
H 0.7258 -0.9065 -3.8091
H -1.4558 -0.9330 0.9623
H -0.1276 1.8168 1.3465

Rotational constants (GHz): 0.242, 0.203, 0.156

C(#C[C@@H]1CCC[C@@H]2CSCC[C@@H]21)c1cccc2c1CCO2, C19H22OS:

43
C(#C[C@@H]1CCC[C@@H]2CSCC[C@@H]21)c1cccc2c1CCO2 C19H22OS
C -0.1082 -1.7661 -0.1942
C -0.8648 -0.8886 0.1554
C -1.7624 0.1938 0.5565
C -2.8982 0.3977 -0.4495
C -3.8540 1.4616 0.0708
C -3.1120 2.7721 0.2921
C -1.9150 2.6360 1.2375
C -1.1664 3.9802 1.2685
S 0.5875 3.8370 1.6690
C 1.0875 2.8030 0.2516
C -0.0585 1.9463 -0.2981
C -0.9738 1.4874 0.8352
C 0.8122 -2.7874 -0.5848
C 0.3770 -3.9748 -1.1947
C 1.2902 -4.9600 -1.5488
C 2.6583 -4.8061 -1.3190
C 3.0671 -3.6254 -0.7246
C 2.1753 -2.6267 -0.3603
C 2.9493 -1.5252 0.3049
C 4.3869 -1.9228 -0.0612
O 4.3583 -3.3245 -0.4155
H -2.2270 -0.0991 1.5057
H -3.4130 -0.5497 -0.6093
H -2.4810 0.7033 -1.4128
H -4.6747 1.6110 -0.6317
H -4.2972 1.1199 1.0109
H -2.7572 3.1365 -0.6773
H -3.7863 3.5393 0.6796
H -2.2896 2.4185 2.2426
H -1.2578 4.4811 0.3030
H -1.5937 4.6484 2.0153
H 1.8809 2.1608 0.6354
H 1.5108 3.4354 -0.5271
H -0.6253 2.5172 -1.0361
H 0.3670 1.0887 -0.8220
H -0.3293 1.2734 1.6918
H -0.6772 -4.1134 -1.3830
H 0.9326 -5.8667 -2.0159
H 3.3712 -5.5683 -1.5935
H 2.7832 -1.5327 1.3837
H 2.6916 -0.5348 -0.0670
H 4.7366 -1.3686 -0.9333
H 5.0990 -1.8076 0.7502

Rotational constants (GHz): 0.517, 0.142, 0.115

C(#C[C@@H]1CCC[C@@H]2CSCC[C@H]21)c1cccc2c1CCO2, C19H22OS:

43
C(#C[C@@H]1CCC[C@@H]2CSCC[C@H]21)c1cccc2c1CCO2 C19H22OS
C -0.6309 -1.3016 -0.0267
C -0.6206 -0.0985 -0.1589
C -0.5540 1.3532 -0.3316
C 0.1120 1.6898 -1.6711
C 0.1991 3.1938 -1.8789
C 0.9421 3.8480 -0.7234
C 0.2815 3.5389 0.6182
C 1.0566 4.2202 1.7401
S 0.2792 4.0618 3.3589
C 0.1933 2.2590 3.3838
C -0.5251 1.6956 2.1690
C 0.1708 2.0269 0.8502
C -0.6359 -2.7253 0.1024
C -1.0097 -3.3529 1.3016
C -0.9867 -4.7380 1.4089
C -0.6033 -5.5483 0.3389
C -0.2490 -4.9109 -0.8367
C -0.2581 -3.5294 -0.9675
C 0.2376 -3.1860 -2.3424
C 0.1613 -4.5596 -3.0230
O 0.1601 -5.5484 -1.9683
H -1.5793 1.7432 -0.3515
H -0.4442 1.2135 -2.4793
H 1.1163 1.2569 -1.6745
H -0.8097 3.6119 -1.9447
H 0.6957 3.4130 -2.8251
H 0.9919 4.9301 -0.8625
H 1.9745 3.4823 -0.7040
H -0.7340 3.9532 0.6111
H 1.1346 5.2909 1.5487
H 2.0723 3.8180 1.7893
H 1.2066 1.8564 3.4512
H -0.3303 1.9975 4.3020
H -1.5467 2.0856 2.1429
H -0.5912 0.6098 2.2686
H 1.1895 1.6163 0.8843
H -1.3154 -2.7454 2.1408
H -1.2779 -5.1996 2.3417
H -0.5865 -6.6248 0.4169
H -0.3760 -2.4420 -2.8463
H 1.2606 -2.8071 -2.2994
H 1.0003 -4.7802 -3.6750
H -0.7711 -4.6678 -3.5790

Rotational constants (GHz): 0.585, 0.119, 0.102

C(#C[C@@H]1CCC[C@H]2CSCC[C@@H]21)c1cccc2c1CCO2, C19H22OS:

43
C(#C[C@@H]1CCC[C@H]2CSCC[C@@H]21)c1cccc2c1CCO2 C19H22OS
C -1.1027 -1.1943 0.4021
C -0.7806 -1.2325 -0.7641
C -0.3248 -1.2155 -2.1568
C 0.8392 -2.1949 -2.3795
C 2.1039 -1.7528 -1.6517
C 2.4902 -0.3212 -2.0158
C 1.3274 0.6293 -1.7456
C 1.6706 2.0839 -2.0159
S 0.4436 3.2010 -1.2664
C -1.0179 2.1209 -1.3050
C -1.0358 1.2306 -2.5378
C 0.1104 0.2027 -2.5727
C -1.4402 -1.0787 1.7863
C -2.4473 -1.8635 2.3702
C -2.7426 -1.7376 3.7218
C -2.0622 -0.8326 4.5375
C -1.0794 -0.0623 3.9412
C -0.7616 -0.1703 2.5938
C 0.3889 0.7547 2.3111
C 0.3831 1.6120 3.5838
O -0.3123 0.8499 4.5977
H -1.1614 -1.5179 -2.7924
H 1.0337 -2.2384 -3.4547
H 0.5446 -3.1948 -2.0604
H 2.9204 -2.4375 -1.8841
H 1.9338 -1.8122 -0.5736
H 2.7656 -0.2660 -3.0744
H 3.3650 -0.0101 -1.4407
H 1.0711 0.5400 -0.6849
H 1.7352 2.2695 -3.0899
H 2.6287 2.3477 -1.5691
H -1.8718 2.7963 -1.3072
H -1.0677 1.5197 -0.3988
H -0.9800 1.8707 -3.4198
H -1.9942 0.7068 -2.5834
H 0.4478 0.1153 -3.6119
H -2.9882 -2.5679 1.7558
H -3.5211 -2.3525 4.1508
H -2.2891 -0.7304 5.5879
H 0.2615 1.3638 1.4175
H 1.3170 0.1890 2.2047
H -0.1719 2.5373 3.4250
H 1.3710 1.8429 3.9694

Rotational constants (GHz): 0.440, 0.193, 0.164